Calculated isomers (isolated molecules, 298.15 K)

C7H7F3O2 (±0.2 kcal/mol):

| isomer | relative enthalpy (kcal/mol) |
| --- | --- |
| C=C[C@@H](C=O)/C=C/OC(F)(F)F | 1.1 |
| C=C[C@@H](C=O)/C=C\OC(F)(F)F | 0.0 |

C11H19NO (±0.6 kcal/mol):

| isomer | relative enthalpy (kcal/mol) |
| --- | --- |
| C1CCO[C@@H]2[C@@H](CC1)C[C@@H]1CN[C@@H]12 | 59.4 |
| C1C[C@@H]2C[C@@H]3CC[C@@H]3N[C@H]2CCO1 | 57.2 |
| C1CCC(O[C@@H]2C[C@@H]3NCC[C@@H]32)C1 | 55.7 |
| C1CC[C@@H]2CN[C@@H]3CC[C@@H]3[C@H]2OC1 | 55.3 |
| C[C@@H](C1CC1)[C@H]1C[C@@H]2CCN[C@@H]2O1 | 51.4 |
| C(=C\[C@H]1CCCCO1)/[C@@H]1CCCN1 | 51.3 |
| C1CC[C@@H]2NC[C@H]3OCC[C@@]23CC1 | 35.8 |
| C1C[C@@H]2CCN[C@@H]3CCOC[C@@]23C1 | 32.0 |
| C[C@H]1C[C@@H](C(=O)NC2CCCC2)C1 | 30.5 |
| CC(=O)N1C[C@@H]2CCC[C@@H]2C[C@H]1C | 12.4 |
| CC(=O)N[C@@]12CCCC[C@@H]1CCC2 | 6.2 |
| NC(=O)[C@]12CCCC[C@@H]1CCCC2 | 0.0 |

C4H4ClN3O3S (±0.5 kcal/mol):

| isomer | relative enthalpy (kcal/mol) |
| --- | --- |
| CS(=O)(=O)C(=O)c1nnc(Cl)[nH]1 | 17.8 |
| NS(=O)(=O)C(=O)n1cnc(Cl)c1 | 0.0 |

C11H14O3S (±0.2 kcal/mol):

| isomer | relative enthalpy (kcal/mol) |
| --- | --- |
| CS(=O)(=O)/C=C\OCCc1ccccc1 | 2.1 |
| CS(=O)(=O)/C=C/OCCc1ccccc1 | 0.0 |

C7H12O2S (±0.2 kcal/mol):

| isomer | relative enthalpy (kcal/mol) |
| --- | --- |
| CS[C@@H]1CC[C@@H]1OC(C)=O | 0.1 |
| CS[C@@H]1CC[C@H]1OC(C)=O | 0.0 |

C7H12N2O2 (±0.5 kcal/mol):

| isomer | relative enthalpy (kcal/mol) |
| --- | --- |
| CC#C[C@@H](NN(C)C)C(=O)O | 66.4 |
| CN(C)[C@@H]1C(=O)N[C@H]1[C@@H]1CO1 | 55.9 |
| CN(C)[C@@H](C=O)/C=C\C(N)=O | 27.9 |
| NCC/C=C/C(=O)CC(N)=O | 8.4 |
| C=CCNC(=O)NCC(C)=O | 8.4 |
| C[C@@H](CN)OC(=O)CCC#N | 4.8 |
| C=CCNC(=O)CNC(C)=O | 1.2 |
| CC(=O)NC[C@@H](CO)CC#N | 0.0 |